Calculated deprotonation enthalpies of SN1CCOC(C2CC2)C1 (gas phase, 298.15 K, ±0.5 kcal/mol)

ion formed: atom | deprotonation enthalpy (kcal/mol)
- [S-]N1CCOC(C2CC2)C1: S | 350.5